Calculated conformers (gas phase, atoms numbered as in the SMILES, hydrogens last, ±0.004 eV)

**CC(C)(C)c1cc(C=O)nc([N+](=O)[O-])c1**

conformer: shape | energy above the lowest (eV)
- 1: C1-C2-C5-C6 0°; C6-C7-C8-O9 0°; N10-C11-N12-O13 0° | 0.000
- 2: C1-C2-C5-C6 -179°; C6-C7-C8-O9 -178°; N10-C11-N12-O13 7° | 0.210
- 3: C1-C2-C5-C6 0°; C6-C7-C8-O9 180°; N10-C11-N12-O13 180° | 0.213

**C[Si](C)(C)CO[C@H]1CCCOCC1**

- 1: C1-Si2-C5-O6 -176°; Si2-C5-O6-C7 -177°; C5-O6-C7-C8 81° | 0.000
- 2: C1-Si2-C5-O6 178°; Si2-C5-O6-C7 -174°; C5-O6-C7-C8 163° | 0.003
- 3: C1-Si2-C5-O6 -175°; Si2-C5-O6-C7 -174°; C5-O6-C7-C8 81° | 0.028
- 4: C1-Si2-C5-O6 -64°; Si2-C5-O6-C7 177°; C5-O6-C7-C8 155° | 0.073
- 5: C1-Si2-C5-O6 -61°; Si2-C5-O6-C7 102°; C5-O6-C7-C8 79° | 0.077

**O=C(O/C=C/[C@H]1Cc2cnoc2C1)c1nc(Br)c2nc[nH]c2n1**

- 1: O1-C2-O3-C4 0°; C2-O3-C4-C5 180°; C4-C5-C6-C7 118°; O1-C2-C14-N15 -177° | 0.000
- 2: O1-C2-O3-C4 2°; C2-O3-C4-C5 -175°; C4-C5-C6-C7 121°; O1-C2-C14-N15 -161° | 0.029
- 3: O1-C2-O3-C4 0°; C2-O3-C4-C5 -180°; C4-C5-C6-C7 121°; O1-C2-C14-N15 3° | 0.041
- 4: O1-C2-O3-C4 0°; C2-O3-C4-C5 179°; C4-C5-C6-C7 -130°; O1-C2-C14-N15 -178° | 0.043
- 5: O1-C2-O3-C4 1°; C2-O3-C4-C5 180°; C4-C5-C6-C7 5°; O1-C2-C14-N15 -179° | 0.045

**O=C(O/C=C\[C@H]1Cc2cnoc2C1)c1nc(Br)c2nc[nH]c2n1**

- 1: O1-C2-O3-C4 -3°; C2-O3-C4-C5 -177°; C4-C5-C6-C7 -65°; O1-C2-C14-N15 0°; hydrogen bond N21-H···N10 1.98 Å | 0.000
- 2: O1-C2-O3-C4 -4°; C2-O3-C4-C5 -114°; C4-C5-C6-C7 -53°; O1-C2-C14-N15 -153° | 0.316
- 3: O1-C2-O3-C4 -1°; C2-O3-C4-C5 179°; C4-C5-C6-C7 119°; O1-C2-C14-N15 170° | 0.323

**N#CCN(CO)C(=O)O**

- 1: C2-C3-N4-C5 -73°; C3-N4-C5-O6 -84°; N4-C5-O6-H14 -74°; C3-N4-C7-O8 162°; N4-C7-O9-H15 -180° | 0.000
- 2: C2-C3-N4-C5 -88°; C3-N4-C5-O6 61°; N4-C5-O6-H14 68°; C3-N4-C7-O8 9°; N4-C7-O9-H15 -179° | 0.057
- 3: C2-C3-N4-C5 -64°; C3-N4-C5-O6 -67°; N4-C5-O6-H14 160°; C3-N4-C7-O8 -9°; N4-C7-O9-H15 179° | 0.087
- 4: C2-C3-N4-C5 -62°; C3-N4-C5-O6 -66°; N4-C5-O6-H14 152°; C3-N4-C7-O8 -9°; N4-C7-O9-H15 179° | 0.088
- 5: C2-C3-N4-C5 -77°; C3-N4-C5-O6 -66°; N4-C5-O6-H14 167°; C3-N4-C7-O8 180°; N4-C7-O9-H15 -180° | 0.119

**CN[C@H](S)[C@](C)(C(C)=O)N(CC=O)c1cncn1C**

- 1: C1-N2-C3-S4 -68°; N2-C3-S4-H25 111°; N2-C3-C5-C6 -173°; C3-C5-C7-C8 176°; C3-C5-N10-C11 75°; hydrogen bond N2-H···O9 2.29 Å | 0.000
- 2: C1-N2-C3-S4 -65°; N2-C3-S4-H25 -66°; N2-C3-C5-C6 -179°; C3-C5-C7-C8 -173°; C3-C5-N10-C11 72° | 0.096
- 3: C1-N2-C3-S4 -57°; N2-C3-S4-H25 -53°; N2-C3-C5-C6 -164°; C3-C5-C7-C8 134°; C3-C5-N10-C11 -48°; hydrogen bond N2-H···O9 2.16 Å | 0.133
- 4: C1-N2-C3-S4 -70°; N2-C3-S4-H25 -146°; N2-C3-C5-C6 63°; C3-C5-C7-C8 -30°; C3-C5-N10-C11 -153° | 0.160
- 5: C1-N2-C3-S4 -81°; N2-C3-S4-H25 164°; N2-C3-C5-C6 -168°; C3-C5-C7-C8 -57°; C3-C5-N10-C11 -176° | 0.251